**Calculated enthalpies of homolysis (isolated molecules, 298.15 K, from a machine-learned potential, ±2 kJ/mol)**

O=C1OC(O)CC1F

| bond | radicals formed | enthalpy of homolysis (kJ/mol) |
| --- | --- | --- |
| C-H | O=C1OC(O)C[C]1F + hydrogen atom, [H] | 391.7 |
| C-H | O=C1O[C](O)CC1F + hydrogen atom, [H] | 410.3 |
| C-O | O=C1O[CH]CC1F + hydroxyl radical, [OH] | 423.3 |
| C-H | O=C1OC(O)[CH]C1F + hydrogen atom, [H] | 430.0 |
| C-F | O=C1[CH]CC(O)O1 + fluorine atom, [F] | 432.6 |
| O-H | [O]C1CC(F)C(=O)O1 + hydrogen atom, [H] | 451.1 |

O=C1OC(O)CC1[N+](=O)[O-]

| bond | radicals formed | enthalpy of homolysis (kJ/mol) |
| --- | --- | --- |
| C-N | O=C1[CH]CC(O)O1 + O=[N+][O-] | 213.5 |
| C-H | O=C1OC(O)C[C]1[N+](=O)[O-] + hydrogen atom, [H] | 408.5 |
| C-H | O=C1O[C](O)CC1[N+](=O)[O-] + hydrogen atom, [H] | 415.7 |
| C-H | O=C1OC(O)[CH]C1[N+](=O)[O-] + hydrogen atom, [H] | 421.4 |
| C-O | O=C1O[CH]CC1[N+](=O)[O-] + hydroxyl radical, [OH] | 427.3 |
| O-H | [O]C1CC([N+](=O)[O-])C(=O)O1 + hydrogen atom, [H] | 453.8 |

O=C1OC(S)CC1Br

| bond | radicals formed | enthalpy of homolysis (kJ/mol) |
| --- | --- | --- |
| C-Br | O=C1[CH]CC(S)O1 + bromine atom, [Br] | 259.0 |
| C-S | O=C1O[CH]CC1Br + sulfanyl radical, [SH] | 306.2 |
| S-H | O=C1OC([S])CC1Br + hydrogen atom, [H] | 367.8 |
| C-H | O=C1OC(S)C[C]1Br + hydrogen atom, [H] | 388.9 |
| C-H | O=C1O[C](S)CC1Br + hydrogen atom, [H] | 395.6 |
| C-H | O=C1OC(S)[CH]C1Br + hydrogen atom, [H] | 400.7 |

O=C1OC(S)CC1C1CC1

| bond | radicals formed | enthalpy of homolysis (kJ/mol) |
| --- | --- | --- |
| C-S | O=C1O[CH]CC1C1CC1 + sulfanyl radical, [SH] | 306.0 |
| C-H | O=C1OC(S)C[C]1C1CC1 + hydrogen atom, [H] | 368.0 |
| S-H | O=C1OC([S])CC1C1CC1 + hydrogen atom, [H] | 370.3 |
| C-C | O=C1[CH]CC(S)O1 + [CH]1CC1 | 392.8 |
| C-H | O=C1O[C](S)CC1C1CC1 + hydrogen atom, [H] | 393.9 |
| C-H | O=C1OC(S)[CH]C1C1CC1 + hydrogen atom, [H] | 415.4 |
| C-H | O=C1OC(S)CC1[C]1CC1 + hydrogen atom, [H] | 442.8 |
| C-H | O=C1OC(S)CC1C1[CH]C1 + hydrogen atom, [H] | 457.3 |

O=C1OC(S)CC1Cl

| bond | radicals formed | enthalpy of homolysis (kJ/mol) |
| --- | --- | --- |
| C-S | O=C1O[CH]CC1Cl + sulfanyl radical, [SH] | 306.4 |
| C-Cl | O=C1[CH]CC(S)O1 + chlorine atom, [Cl] | 314.7 |
| S-H | O=C1OC([S])CC1Cl + hydrogen atom, [H] | 367.9 |
| C-H | O=C1OC(S)C[C]1Cl + hydrogen atom, [H] | 378.7 |
| C-H | O=C1O[C](S)CC1Cl + hydrogen atom, [H] | 395.9 |
| C-H | O=C1OC(S)[CH]C1Cl + hydrogen atom, [H] | 413.5 |

O=C1OC(S)CC1O

| bond | radicals formed | enthalpy of homolysis (kJ/mol) |
| --- | --- | --- |
| C-S | O=C1O[CH]CC1O + sulfanyl radical, [SH] | 306.1 |
| C-H | O=C1OC(S)C[C]1O + hydrogen atom, [H] | 355.3 |
| S-H | O=C1OC([S])CC1O + hydrogen atom, [H] | 369.1 |
| C-O | O=C1[CH]CC(S)O1 + hydroxyl radical, [OH] | 375.0 |
| C-H | O=C1O[C](S)CC1O + hydrogen atom, [H] | 395.2 |
| C-H | O=C1OC(S)[CH]C1O + hydrogen atom, [H] | 421.6 |
| O-H | [O]C1CC(S)OC1=O + hydrogen atom, [H] | 455.5 |

O=C1OC(S)CC1[N+](=O)[O-]

| bond | radicals formed | enthalpy of homolysis (kJ/mol) |
| --- | --- | --- |
| C-N | O=C1[CH]CC(S)O1 + O=[N+][O-] | 209.4 |
| C-S | O=C1O[CH]CC1[N+](=O)[O-] + sulfanyl radical, [SH] | 306.1 |
| S-H | O=C1OC([S])CC1[N+](=O)[O-] + hydrogen atom, [H] | 369.2 |
| C-H | O=C1O[C](S)CC1[N+](=O)[O-] + hydrogen atom, [H] | 396.7 |
| C-H | O=C1OC(S)C[C]1[N+](=O)[O-] + hydrogen atom, [H] | 405.5 |
| C-H | O=C1OC(S)[CH]C1[N+](=O)[O-] + hydrogen atom, [H] | 410.5 |

O=C1OC(S)CC1c1ccccc1

| bond | radicals formed | enthalpy of homolysis (kJ/mol) |
| --- | --- | --- |
| C-S | O=C1O[CH]CC1c1ccccc1 + sulfanyl radical, [SH] | 306.2 |
| C-H | O=C1OC(S)C[C]1c1ccccc1 + hydrogen atom, [H] | 342.7 |
| S-H | O=C1OC([S])CC1c1ccccc1 + hydrogen atom, [H] | 370.1 |
| C-H | O=C1O[C](S)CC1c1ccccc1 + hydrogen atom, [H] | 394.3 |
| C-C | O=C1[CH]CC(S)O1 + phenyl radical, [c]1ccccc1 | 406.3 |
| C-H | O=C1OC(S)[CH]C1c1ccccc1 + hydrogen atom, [H] | 415.1 |
| C-H | O=C1OC(S)CC1c1c[c]ccc1 + hydrogen atom, [H] | 472.3 |
| C-H | O=C1OC(S)CC1c1[c]cccc1 + hydrogen atom, [H] | 472.3 |
| C-H | O=C1OC(S)CC1c1cc[c]cc1 + hydrogen atom, [H] | 473.1 |